**Calculated deprotonation enthalpies (isolated molecules, 298.15 K, ±1.8 kJ/mol)**

CCC(Cl)OC(C)=O

ion formed	atom	deprotonation enthalpy (kJ/mol)
[CH2-]C(=O)OC(Cl)CC	C	1509

C#CCC=NCC(C)(C)C

ion formed	atom	deprotonation enthalpy (kJ/mol)
[C-]#CCC=NCC(C)(C)C	C	1570

C#CC(C)=CF

ion formed	atom	deprotonation enthalpy (kJ/mol)
[C-]#CC(C)=CF	C	1554

OC=CS

ion formed	atom	deprotonation enthalpy (kJ/mol)
OC=C[S-]	S	1418
[O-]C=CS	O	1457